Geometry and vibrations, computed (isolated molecules, Å, at the energy minimum)

CSCC(=N)OC[SiH3], C4H11NOSSi:

Harmonic vibrations (cm^-1): 33, 70, 98, 108, 120, 170, 186, 213, 276, 315, 367, 515, 548, 614, 645, 728, 776, 811, 859, 877, 923, 936, 940, 960, 969, 984, 1014, 1019, 1119, 1202, 1244, 1255, 1302, 1361, 1401, 1450, 1477, 1482, 1494, 1715, 2256, 2265, 2268, 3044, 3045, 3062, 3089, 3114, 3134, 3149, 3473
Zero-point energy: 386 kJ/mol
Entropy at 298.15 K (vibrations below 60 cm^-1 counted as 60): 436.8 J/(mol K)
Rotational constants (GHz): 4.060, 0.510, 0.501

19
C4H11NOSSi
H -0.371 1.356 1.771
H 2.590 0.771 -3.448
H 0.387 -0.931 3.652
H -0.898 -1.595 -1.716
S 0.535 -0.334 -3.093
Si -0.986 -0.482 3.353
H -1.878 -1.652 3.268
H -0.620 1.519 -1.751
H 2.744 -0.412 -2.139
N -0.745 1.334 -0.757
C -0.471 0.120 -0.533
H 1.958 1.160 -1.838
C 2.109 0.363 -2.563
C -1.013 0.474 1.735
H -1.455 0.419 4.423
H 0.722 -1.572 -1.045
C -0.042 -0.951 -1.510
H -2.014 0.831 1.487
O -0.552 -0.416 0.703

O=C(O)OB(O)c1[nH]nnc1Cl, C3H3BClN3O4:

Harmonic vibrations (cm^-1): 37, 66, 67, 102, 184, 206, 273, 278, 286, 414, 494, 552, 597, 606, 636, 645, 732, 737, 764, 780, 825, 940, 1008, 1079, 1122, 1134, 1197, 1239, 1274, 1285, 1385, 1414, 1450, 1468, 1596, 1793, 3645, 3676, 3807
Zero-point energy: 238 kJ/mol
Entropy at 298.15 K (vibrations below 60 cm^-1 counted as 60): 435.1 J/(mol K)
Rotational constants (GHz): 1.398, 0.535, 0.387

15
C3H3BClN3O4
N 0.421 2.016 -1.382
H 0.027 0.798 2.268
N 0.363 1.023 -3.259
C 0.174 0.723 -1.041
O -0.306 -0.938 2.914
O 0.139 1.201 1.393
H 0.523 2.801 -0.761
N 0.532 2.191 -2.693
B 0.021 0.280 0.425
C -0.375 -1.565 1.884
Cl -0.117 -1.523 -2.645
C 0.144 0.116 -2.282
H -0.703 -3.182 2.716
O -0.234 -1.075 0.654
O -0.608 -2.867 1.810

O=C[C@@H](/C=C\c1ccc(C(F)(F)F)cc1)[N+](=O)[O-], C11H8F3NO3:

Harmonic vibrations (cm^-1): 3, 28, 44, 56, 59, 84, 102, 138, 182, 205, 220, 250, 294, 319, 365, 406, 413, 444, 482, 503, 530, 561, 585, 608, 641, 674, 720, 738, 766, 768, 798, 829, 861, 884, 926, 983, 999, 1003, 1010, 1036, 1076, 1087, 1095, 1136, 1180, 1206, 1214, 1215, 1248, 1271, 1292, 1335, 1352, 1362, 1381, 1400, 1428, 1448, 1558, 1618, 1621, 1668, 1690, 1783, 2990, 3152, 3159, 3185, 3194, 3198, 3207, 3220
Zero-point energy: 469 kJ/mol
Entropy at 298.15 K (vibrations below 60 cm^-1 counted as 60): 545.6 J/(mol K)
Rotational constants (GHz): 0.906, 0.171, 0.167

26
C11H8F3NO3
H -1.719 -0.352 3.127
H 1.290 0.571 0.709
H -0.120 -2.428 -2.962
C -0.450 -1.840 -0.927
F 2.953 -0.021 -3.698
F 1.017 -0.218 -4.621
O 1.167 2.061 2.546
C 0.173 -1.766 -2.160
C -1.203 -0.111 2.207
H -0.776 1.570 0.907
C 1.585 0.007 -1.333
O -2.829 2.695 1.311
H 2.390 0.710 -1.487
C 0.951 -0.066 -0.097
C -0.794 -1.096 1.399
N -2.333 2.051 2.217
O -2.782 1.939 3.349
H -1.236 -2.566 -0.766
C 1.191 -0.836 -2.361
C -0.085 -0.978 0.115
H -0.344 2.218 3.882
F 2.171 -1.974 -4.168
C 0.018 1.943 2.880
H -1.044 -2.106 1.702
C 1.841 -0.759 -3.712
C -1.032 1.352 1.939

C[S@@](=O)[C@@H](CO)Cc1ccc(C#N)cc1, C11H13NO2S:

Harmonic vibrations (cm^-1): 29, 38, 47, 67, 109, 144, 161, 191, 216, 227, 264, 266, 315, 340, 358, 407, 419, 461, 461, 535, 548, 571, 628, 656, 658, 700, 725, 765, 833, 854, 858, 873, 944, 951, 976, 991, 1010, 1040, 1052, 1079, 1099, 1116, 1131, 1200, 1201, 1220, 1221, 1237, 1284, 1313, 1326, 1336, 1349, 1369, 1394, 1445, 1457, 1471, 1475, 1495, 1514, 1548, 1614, 1662, 2283, 2992, 3026, 3052, 3056, 3077, 3087, 3158, 3161, 3178, 3183, 3211, 3212, 3695
Zero-point energy: 584 kJ/mol
Entropy at 298.15 K (vibrations below 60 cm^-1 counted as 60): 515.5 J/(mol K)
Rotational constants (GHz): 1.448, 0.218, 0.212

28
C11H13NO2S
O 2.304 -2.606 -2.228
H -0.465 0.585 -1.581
H 0.708 -1.695 0.078
C 0.738 -1.015 -0.778
C -1.398 -0.491 1.504
C -0.570 -0.224 -0.857
H -1.372 -0.876 -1.215
C -0.955 0.349 0.481
C 1.977 -0.138 -0.630
O 3.106 -0.865 -0.222
H -1.112 3.303 2.158
H 1.429 -0.211 -3.467
H -0.320 -0.623 -3.580
C 0.696 -1.011 -3.548
C -1.627 1.391 2.983
H -0.519 2.380 -0.056
H 1.779 0.606 0.142
N -2.252 2.357 5.306
H 3.227 -1.568 -0.875
C -0.856 1.717 0.729
H 2.164 0.407 -1.564
C -1.189 2.242 1.970
C -1.974 1.925 4.269
C -1.733 0.018 2.748
H -2.075 -0.635 3.537
S 0.880 -2.166 -2.187
H -1.483 -1.555 1.325
H 0.892 -1.598 -4.442